**Enthalpies of homolysis, computed (gas phase, 298.15 K, some bonds left out, ±0.02 eV)**

**N#CN1CC(c2ccccc2)CC1=O**

bond,radicals formed,enthalpy of homolysis (eV)
C-H,N#CN1C[C](c2ccccc2)CC1=O + [H] (hydrogen atom),3.698
C-H,N#CN1CC(c2ccccc2)[CH]C1=O + [H] (hydrogen atom),4.117
C-H,N#CN1[CH]C(c2ccccc2)CC1=O + [H] (hydrogen atom),4.148
C-C,N#CN1C[CH]CC1=O + [c]1ccccc1 (phenyl radical),4.374
C-H,N#CN1CC(c2[c]cccc2)CC1=O + [H] (hydrogen atom),4.855
C-H,N#CN1CC(c2c[c]ccc2)CC1=O + [H] (hydrogen atom),4.899
C-H,N#CN1CC(c2cc[c]cc2)CC1=O + [H] (hydrogen atom),4.912
C-N,[C]#N + O=C1CC(c2ccccc2)C[N]1,5.048

**CC(=O)OC1CN1CF**

bond,radicals formed,enthalpy of homolysis (eV)
C-N,CC(=O)OC1C[N]1 + [CH2]F,3.882
C-C,[CH3] (methyl radical) + O=[C]OC1CN1CF,4.135
C-O,CC([O])=O + FCN1[CH]C1,4.197
C-H,[CH2]C(=O)OC1CN1CF + [H] (hydrogen atom),4.274
C-H,CC(=O)OC1CN1[CH]F + [H] (hydrogen atom),4.358
C-H,CC(=O)OC1[CH]N1CF + [H] (hydrogen atom),4.581
C-H,CC(=O)O[C]1CN1CF + [H] (hydrogen atom),4.664
C-F,[CH2]N1CC1OC(C)=O + [F] (fluorine atom),4.910

**CSc1ccc(CN)nc1**

bond,radicals formed,enthalpy of homolysis (eV)
C-S,[CH3] (methyl radical) + NCc1ccc([S])cn1,2.875
C-N,[CH2]c1ccc(SC)cn1 + [NH2] (amino radical),3.182
C-H,CSc1ccc([CH]N)nc1 + [H] (hydrogen atom),3.468
C-S,C[S] + NCc1cc[c]cn1,3.739
C-C,CSc1cc[c]nc1 + [CH2]N,4.001
C-H,[CH2]Sc1ccc(CN)nc1 + [H] (hydrogen atom),4.060
N-H,CSc1ccc(C[NH])nc1 + [H] (hydrogen atom),4.326
C-H,CSc1[c]nc(CN)cc1 + [H] (hydrogen atom),4.578
C-H,CSc1[c]cc(CN)nc1 + [H] (hydrogen atom),4.818
C-H,CSc1c[c]c(CN)nc1 + [H] (hydrogen atom),4.877

**O=C1C=CC(=O)C(Cl)=C1**

bond,radicals formed,enthalpy of homolysis (eV)
C-Cl,O=C1[C]=CC(=O)C=C1 + [Cl] (chlorine atom),4.132
C-H,O=C1C=[C]C(=O)C(Cl)=C1 + [H] (hydrogen atom),4.918
C-H,O=C1[C]=CC(=O)C(Cl)=C1 + [H] (hydrogen atom),4.926
C-H,O=C1[C]=C(Cl)C(=O)C=C1 + [H] (hydrogen atom),4.978